## Geometry and vibrations, computed (gas phase, Å, at the energy minimum)

### O=C(Oc1ccncc1)[C@H]1CC[C@@H]2COC[C@H]21, C13H15NO3

32
O=C(Oc1ccncc1)[C@H]1CC[C@@H]2COC[C@H]21 C13H15NO3
H 1.998 0.376 1.151
H -1.522 -0.202 0.793
H 0.460 4.017 -0.414
C 0.413 -2.437 -0.817
H 0.985 -4.109 -3.670
H 2.666 2.497 0.338
C -0.609 -3.238 -0.339
C -1.801 2.685 1.476
H 0.882 3.778 1.283
H -1.522 3.297 2.339
O 0.497 0.123 -1.650
C -1.229 0.397 1.662
O 0.844 -1.397 -0.011
C 1.014 -2.733 -2.028
H 0.369 1.627 2.332
N -0.438 -4.639 -2.286
H 1.749 2.147 -1.122
H -0.959 1.991 -0.355
H -1.153 -0.252 2.532
C -0.606 2.383 0.605
C 0.545 -3.845 -2.718
C 0.602 3.266 0.360
C 0.833 -0.131 -0.529
C 0.002 1.228 1.381
H -2.635 3.156 0.959
O -2.239 1.386 1.929
C 1.231 0.850 0.542
H -1.789 -4.976 -0.773
C 1.683 2.223 -0.038
C -0.994 -4.326 -1.114
H -1.084 -3.020 0.606
H 1.809 -2.123 -2.426

Harmonic vibrations (cm^-1): 25, 31, 51, 60, 110, 121, 161, 197, 240, 259, 304, 332, 384, 393, 411, 499, 526, 558, 588, 629, 652, 671, 711, 745, 798, 815, 835, 862, 864, 875, 901, 910, 945, 970, 975, 979, 1002, 1009, 1015, 1037, 1078, 1083, 1089, 1098, 1136, 1152, 1159, 1167, 1168, 1202, 1228, 1232, 1244, 1260, 1264, 1288, 1298, 1315, 1323, 1337, 1350, 1356, 1377, 1390, 1421, 1423, 1443, 1489, 1512, 1528, 1530, 1535, 1630, 1636, 1816, 3010, 3013, 3020, 3033, 3048, 3074, 3100, 3102, 3106, 3111, 3129, 3179, 3181, 3213, 3228
Zero-point energy: 166.6 kcal/mol
Entropy at 298.15 K (vibrations below 60 cm^-1 counted as 60): 502.8 J/(mol K)
Rotational constants (GHz): 1.054, 0.268, 0.232

### O=C(Oc1ccncc1)C1CCCC1, C11H13NO2

27
O=C(Oc1ccncc1)C1CCCC1 C11H13NO2
H 1.059 -5.340 -1.034
O -0.285 0.237 -1.484
C -1.109 3.180 0.185
H 2.154 -0.587 -1.160
C 1.881 -1.628 -1.106
O -0.074 -1.182 0.268
C -0.238 1.470 1.631
H -0.289 3.150 -0.536
H -2.231 1.757 -1.059
C 2.660 -2.605 -1.714
N 2.381 -3.911 -1.696
H 3.558 -2.319 -2.244
C 0.422 -3.392 -0.403
H -0.462 -3.732 0.116
C 1.276 -4.279 -1.045
C -0.569 2.966 1.596
H -0.293 1.039 2.627
C -0.512 -0.033 -0.339
C -1.261 0.806 0.656
H -1.350 3.193 2.324
C 0.739 -2.045 -0.441
H 0.780 1.310 1.269
H -1.634 4.125 0.062
H -1.929 0.143 1.202
H 0.295 3.585 1.831
C -2.014 1.966 -0.014
H -2.958 2.125 0.508

Harmonic vibrations (cm^-1): 23, 28, 46, 58, 110, 178, 241, 270, 291, 343, 393, 396, 531, 533, 562, 653, 666, 682, 737, 749, 814, 830, 845, 862, 881, 886, 926, 931, 957, 973, 983, 1001, 1010, 1037, 1058, 1079, 1100, 1107, 1161, 1167, 1204, 1229, 1232, 1260, 1266, 1270, 1303, 1323, 1339, 1350, 1358, 1359, 1393, 1444, 1488, 1497, 1499, 1518, 1530, 1628, 1637, 1818, 3043, 3048, 3051, 3058, 3091, 3106, 3112, 3122, 3128, 3178, 3181, 3217, 3232
Zero-point energy: 141.0 kcal/mol
Entropy at 298.15 K (vibrations below 60 cm^-1 counted as 60): 463.1 J/(mol K)
Rotational constants (GHz): 2.194, 0.321, 0.315

### O=C(Oc1ccncn1)c1cc[nH]c1/N=N/c1cncnc1, C13H9N7O2

31
O=C(Oc1ccncn1)c1cc[nH]c1/N=N/c1cncnc1 C13H9N7O2
N -0.828 2.375 0.049
O 3.165 -1.370 -1.130
C 2.199 -0.701 -0.877
N 0.003 -4.973 0.703
O 1.032 -1.169 -0.356
C 2.123 0.748 -1.083
H -5.336 1.522 2.366
C -2.415 0.806 1.173
C -2.048 2.068 0.694
H 3.219 3.709 -2.055
C 0.799 -2.480 -0.043
H 0.919 3.693 -0.985
H 4.091 1.131 -2.043
C -2.953 3.105 0.872
C -4.382 1.684 1.882
H -1.470 -3.947 1.710
H -1.752 -0.045 1.071
N -4.132 2.924 1.467
N -3.588 0.614 1.769
C 3.156 1.514 -1.676
C 1.528 -3.570 -0.507
N 1.492 2.880 -1.128
N -0.262 -2.604 0.739
H -2.713 4.101 0.521
C 2.734 2.822 -1.690
C -0.603 -3.848 1.071
C 1.066 -4.808 -0.088
N -0.105 1.357 -0.132
H 1.575 -5.709 -0.404
H 2.390 -3.462 -1.138
C 1.097 1.633 -0.750

Harmonic vibrations (cm^-1): 12, 26, 33, 38, 45, 74, 97, 125, 174, 186, 224, 236, 257, 269, 341, 355, 377, 387, 409, 472, 512, 557, 582, 594, 601, 627, 652, 658, 680, 689, 734, 754, 786, 798, 803, 840, 863, 871, 893, 904, 941, 945, 986, 998, 1006, 1022, 1029, 1051, 1061, 1093, 1094, 1131, 1141, 1192, 1200, 1204, 1218, 1223, 1249, 1288, 1298, 1345, 1356, 1371, 1420, 1428, 1442, 1459, 1466, 1496, 1498, 1530, 1591, 1603, 1614, 1620, 1626, 1788, 3178, 3184, 3186, 3197, 3197, 3266, 3276, 3282, 3652
Zero-point energy: 138.6 kcal/mol
Entropy at 298.15 K (vibrations below 60 cm^-1 counted as 60): 570.2 J/(mol K)
Rotational constants (GHz): 0.331, 0.212, 0.130